**Bond strengths, calculated (gas phase, 298.15 K, ±2 kJ/mol)**

**CC(=O)OCC(N)CC=O**

bond,radicals formed,bond dissociation enthalpy (kJ/mol)
C-C,CC(=O)OC[CH]N + [CH2]C=O,308
C-C,[CH2]OC(C)=O + N[CH]CC=O,343
C-C,[CH2]C(N)COC(C)=O + formyl radical ([CH]=O),353
C-N,CC(=O)OC[CH]CC=O + amino radical ([NH2]),363
C-O,CC([O])=O + [CH2]C(N)CC=O,372
C-H,CC(=O)OCC(N)C[C]=O + hydrogen atom ([H]),374
C-H,CC(=O)OC[C](N)CC=O + hydrogen atom ([H]),382
C-H,CC(=O)OCC(N)[CH]C=O + hydrogen atom ([H]),383
C-C,methyl radical ([CH3]) + NC(CC=O)CO[C]=O,394
C-H,[CH2]C(=O)OCC(N)CC=O + hydrogen atom ([H]),412
C-O,acetyl radical (C[C]=O) + NC(C[O])CC=O,415
C-H,CC(=O)O[CH]C(N)CC=O + hydrogen atom ([H]),416
N-H,CC(=O)OCC([NH])CC=O + hydrogen atom ([H]),424

**CC(=O)OCC(N)CCO**

bond,radicals formed,bond dissociation enthalpy (kJ/mol)
C-C,CC(=O)OC[CH]N + [CH2]CO,345
C-C,[CH2]OC(C)=O + N[CH]CCO,352
C-N,CC(=O)OC[CH]CCO + amino radical ([NH2]),365
C-H,CC(=O)OC[C](N)CCO + hydrogen atom ([H]),372
C-C,[CH2]C(N)COC(C)=O + [CH2]O,372
C-O,CC([O])=O + [CH2]C(N)CCO,373
C-H,CC(=O)OCC(N)C[CH]O + hydrogen atom ([H]),387
C-C,methyl radical ([CH3]) + NC(CCO)CO[C]=O,397
C-O,[CH2]CC(N)COC(C)=O + hydroxyl radical ([OH]),402
C-H,[CH2]C(=O)OCC(N)CCO + hydrogen atom ([H]),416
C-O,acetyl radical (C[C]=O) + NC(C[O])CCO,418
C-H,CC(=O)OCC(N)[CH]CO + hydrogen atom ([H]),421
C-H,CC(=O)O[CH]C(N)CCO + hydrogen atom ([H]),421
N-H,CC(=O)OCC([NH])CCO + hydrogen atom ([H]),428
O-H,CC(=O)OCC(N)CC[O] + hydrogen atom ([H]),447

**CC(=O)OCC(N)CCc1ccccc1**

bond,radicals formed,bond dissociation enthalpy (kJ/mol)
C-C,[CH2]C(N)COC(C)=O + benzyl radical ([CH2]c1ccccc1),329
C-C,CC(=O)OC[CH]N + [CH2]Cc1ccccc1,341
C-C,[CH2]OC(C)=O + N[CH]CCc1ccccc1,350
C-N,CC(=O)OC[CH]CCc1ccccc1 + amino radical ([NH2]),359
C-H,CC(=O)OCC(N)C[CH]c1ccccc1 + hydrogen atom ([H]),369
C-O,CC([O])=O + [CH2]C(N)CCc1ccccc1,378
C-H,CC(=O)OC[C](N)CCc1ccccc1 + hydrogen atom ([H]),385
C-C,methyl radical ([CH3]) + NC(CCc1ccccc1)CO[C]=O,394
C-H,[CH2]C(=O)OCC(N)CCc1ccccc1 + hydrogen atom ([H]),412
C-H,CC(=O)O[CH]C(N)CCc1ccccc1 + hydrogen atom ([H]),412
C-H,CC(=O)OCC(N)[CH]Cc1ccccc1 + hydrogen atom ([H]),417
C-O,acetyl radical (C[C]=O) + NC(C[O])CCc1ccccc1,417
N-H,CC(=O)OCC([NH])CCc1ccccc1 + hydrogen atom ([H]),422
C-C,[CH2]CC(N)COC(C)=O + phenyl radical ([c]1ccccc1),432
C-H,CC(=O)OCC(N)CCc1c[c]ccc1 + hydrogen atom ([H]),470
C-H,CC(=O)OCC(N)CCc1[c]cccc1 + hydrogen atom ([H]),472
C-H,CC(=O)OCC(N)CCc1cc[c]cc1 + hydrogen atom ([H]),472

**CC(=O)OCC(N)CN**

bond,radicals formed,bond dissociation enthalpy (kJ/mol)
C-C,CC(=O)OC[CH]N + [CH2]N,311
C-C,[CH2]OC(C)=O + N[CH]CN,345
C-N,[CH2]C(N)COC(C)=O + amino radical ([NH2]),366
C-N,CC(=O)OC[CH]CN + amino radical ([NH2]),372
C-O,CC([O])=O + [CH2]C(N)CN,376
C-H,CC(=O)OCC(N)[CH]N + hydrogen atom ([H]),383
C-H,CC(=O)OC[C](N)CN + hydrogen atom ([H]),385
C-C,methyl radical ([CH3]) + NCC(N)CO[C]=O,396
C-O,acetyl radical (C[C]=O) + NCC(N)C[O],415
C-H,[CH2]C(=O)OCC(N)CN + hydrogen atom ([H]),416
C-H,CC(=O)O[CH]C(N)CN + hydrogen atom ([H]),416
N-H,CC(=O)OCC(N)C[NH] + hydrogen atom ([H]),420
N-H,CC(=O)OCC([NH])CN + hydrogen atom ([H]),423